Computed conformers (gas phase, atoms numbered as in the SMILES, hydrogens last, from a machine-learned potential, ±0.4 kJ/mol)

CS(=O)(=O)C/C=N/CC=O

conformer: shape | relative energy (kJ/mol)
1: C1-S2-C5-C6 -67°; S2-C5-C6-N7 106°; C6-N7-C8-C9 102°; N7-C8-C9-O10 -13° | 0.0
2: C1-S2-C5-C6 70°; S2-C5-C6-N7 -105°; C6-N7-C8-C9 127°; N7-C8-C9-O10 -154° | 6.2
3: C1-S2-C5-C6 69°; S2-C5-C6-N7 -111°; C6-N7-C8-C9 -130°; N7-C8-C9-O10 145° | 6.5
4: C1-S2-C5-C6 -71°; S2-C5-C6-N7 102°; C6-N7-C8-C9 -88°; N7-C8-C9-O10 17° | 8.3

CC(=O)Oc1cnc(CO)cn1

1: C1-C2-O4-C5 -174°; C2-O4-C5-C6 -99°; N7-C8-C9-O10 -8°; C8-C9-O10-H19 11°; hydrogen bond O10-H···N7 2.02 Å | 0.0
2: C1-C2-O4-C5 178°; C2-O4-C5-C6 59°; N7-C8-C9-O10 1°; C8-C9-O10-H19 -2°; hydrogen bond O10-H···N7 2.01 Å | 0.3
3: C1-C2-O4-C5 -179°; C2-O4-C5-C6 -67°; N7-C8-C9-O10 -179°; C8-C9-O10-H19 -179° | 4.7
4: C1-C2-O4-C5 -20°; C2-O4-C5-C6 136°; N7-C8-C9-O10 -15°; C8-C9-O10-H19 17°; hydrogen bond O10-H···N7 2.05 Å | 14.4
5: C1-C2-O4-C5 21°; C2-O4-C5-C6 -137°; N7-C8-C9-O10 -10°; C8-C9-O10-H19 11°; hydrogen bond O10-H···N7 2.03 Å | 14.6

CCc1ccccc1[P@](C)CO[C@@H](C)C(C)=O

1: C1-C2-C3-C4 -91°; C7-C8-P9-C10 7°; C8-P9-C11-O12 52°; P9-C11-O12-C13 -104°; C11-O12-C13-C14 166° | 0.0
2: C1-C2-C3-C4 71°; C7-C8-P9-C10 6°; C8-P9-C11-O12 52°; P9-C11-O12-C13 -101°; C11-O12-C13-C14 166° | 0.4
3: C1-C2-C3-C4 -91°; C7-C8-P9-C10 8°; C8-P9-C11-O12 54°; P9-C11-O12-C13 -103°; C11-O12-C13-C14 167° | 3.7
4: C1-C2-C3-C4 -90°; C7-C8-P9-C10 9°; C8-P9-C11-O12 53°; P9-C11-O12-C13 -179°; C11-O12-C13-C14 170° | 7.9
5: C1-C2-C3-C4 -96°; C7-C8-P9-C10 39°; C8-P9-C11-O12 57°; P9-C11-O12-C13 179°; C11-O12-C13-C14 165° | 9.0